**Computed enthalpies of isomers (gas phase, 298.15 K, ±3 kJ/mol)**

C14H23N3O2:

{"isomer": "C#C[C@@H]1CCC[C@H](N(C)[C@]2([N+](=O)[O-])CCCCN2)C1", "delta_h_relative_to_the_lowest_isomer_listed_kj_per_mol": 190.1}
{"isomer": "C1CCNC[C@@H](OC[C@@H]2CCCc3nnoc32)CC1", "delta_h_relative_to_the_lowest_isomer_listed_kj_per_mol": 0.0}

C16H20O2S2:

{"isomer": "O=C(O)c1ccc2c(c1CCC[C@@H]1CCCS1)SCC2", "delta_h_relative_to_the_lowest_isomer_listed_kj_per_mol": 0.0}
{"isomer": "CS[C@@]12CS[C@@H](/C=C\\c3ccccc3)C[C@H]1COCO2", "delta_h_relative_to_the_lowest_isomer_listed_kj_per_mol": 192.0}